Calculated conformers (gas phase, atoms numbered as in the SMILES, hydrogens last, ±0.1 kcal/mol)

**CCOC1(CCO)CCCC1**

| conformer | shape | ΔE (kcal/mol) |
| --- | --- | --- |
| 1 | C1-C2-O3-C4 -177°; C2-O3-C4-C5 -69°; O3-C4-C5-C6 -58°; C4-C5-C6-O7 62°; C5-C6-O7-H21 -48°; hydrogen bond O7-H···O3 1.98 Å | 0.00 |
| 2 | C1-C2-O3-C4 -163°; C2-O3-C4-C5 73°; O3-C4-C5-C6 30°; C4-C5-C6-O7 49°; C5-C6-O7-H21 -68°; hydrogen bond O7-H···O3 2.23 Å | 0.74 |
| 3 | C1-C2-O3-C4 -167°; C2-O3-C4-C5 -169°; O3-C4-C5-C6 62°; C4-C5-C6-O7 -69°; C5-C6-O7-H21 37°; hydrogen bond O7-H···O3 1.93 Å | 1.17 |
| 4 | C1-C2-O3-C4 170°; C2-O3-C4-C5 -73°; O3-C4-C5-C6 -30°; C4-C5-C6-O7 -50°; C5-C6-O7-H21 68°; hydrogen bond O7-H···O3 2.23 Å | 1.62 |
| 5 | C1-C2-O3-C4 -169°; C2-O3-C4-C5 69°; O3-C4-C5-C6 47°; C4-C5-C6-O7 -88°; C5-C6-O7-H21 174° | 2.59 |

**N#CC1=CCC[C@@H]1[C@@H]1CO1**

| conformer | shape | ΔE (kcal/mol) |
| --- | --- | --- |
| 1 | C6-C7-C8-C9 152° | 0.00 |
| 2 | C6-C7-C8-C9 150° | 0.01 |
| 3 | C6-C7-C8-C9 40° | 0.41 |
| 4 | C6-C7-C8-C9 -85° | 1.67 |
| 5 | C6-C7-C8-C9 -97° | 2.26 |

19
N#CC1=CCC[C@@H]1[C@@H]1CO1 conformer 1, 0.00 kcal/mol
N -1.193 -3.077 1.094
C -1.121 -1.948 0.841
C -0.967 -0.563 0.535
C -1.954 0.275 0.196
C -1.425 1.644 -0.120
C 0.027 1.590 0.394
C 0.395 0.094 0.465
C 1.138 -0.383 -0.754
C 2.077 -1.499 -0.683
O 2.543 -0.145 -0.757
H -2.996 -0.003 0.127
H -2.006 2.432 0.357
H -1.478 1.822 -1.197
H 0.070 2.015 1.395
H 0.723 2.144 -0.233
H 1.007 -0.134 1.339
H 0.652 -0.183 -1.705
H 2.240 -1.986 0.270
H 2.268 -2.096 -1.564

19
N#CC1=CCC[C@@H]1[C@@H]1CO1 conformer 2, 0.01 kcal/mol
N -3.034 -0.118 1.494
C -1.885 -0.075 1.346
C -0.480 -0.036 1.101
C 0.465 0.197 2.021
C 1.839 0.085 1.428
C 1.570 0.110 -0.086
C 0.106 -0.334 -0.264
C -0.602 0.379 -1.379
C -1.670 -0.259 -2.142
O -0.354 -0.123 -2.691
H 0.266 0.390 3.065
H 2.502 0.885 1.753
H 2.297 -0.856 1.745
H 1.668 1.133 -0.452
H 2.258 -0.511 -0.655
H 0.038 -1.408 -0.462
H -0.598 1.463 -1.312
H -1.959 -1.273 -1.896
H -2.427 0.353 -2.613

19
N#CC1=CCC[C@@H]1[C@@H]1CO1 conformer 3, 0.41 kcal/mol
N -0.931 1.532 3.352
C -0.758 0.790 2.479
C -0.555 -0.072 1.360
C -0.200 -1.360 1.424
C -0.009 -1.941 0.055
C -0.620 -0.875 -0.872
C -0.624 0.439 -0.067
C 0.552 1.349 -0.337
C 1.110 1.561 -1.668
O 1.772 0.713 -0.722
H -0.033 -1.902 2.343
H -0.490 -2.913 -0.053
H 1.057 -2.079 -0.139
H -1.649 -1.144 -1.105
H -0.075 -0.790 -1.808
H -1.536 1.016 -0.230
H 0.688 2.143 0.391
H 0.679 1.048 -2.518
H 1.624 2.487 -1.886

19
N#CC1=CCC[C@@H]1[C@@H]1CO1 conformer 4, 1.67 kcal/mol
N -1.796 0.347 -3.138
C -1.379 0.069 -2.094
C -0.876 -0.313 -0.813
C -1.631 -0.470 0.282
C -0.800 -0.867 1.467
C 0.531 -1.298 0.825
C 0.588 -0.567 -0.531
C 1.396 0.707 -0.434
C 0.832 1.977 0.020
O 1.102 1.740 -1.366
H -2.698 -0.304 0.316
H -1.259 -1.664 2.050
H -0.674 -0.013 2.139
H 0.515 -2.373 0.653
H 1.395 -1.073 1.449
H 1.035 -1.189 -1.308
H 2.459 0.548 -0.276
H -0.220 2.036 0.269
H 1.479 2.706 0.490